## Conformers, computed (gas phase, atoms numbered as in the SMILES, hydrogens last, machine-learned potential, ±0.1 kcal/mol)

### CNc1cnccc1[C@H](C(N)=O)c1nnns1

conformer: shape, ΔE (kcal/mol)
1: C1-N2-C3-C4 5°; C7-C8-C9-C10 27°; C8-C9-C10-N11 78°; C9-C10-N11-H26 -171°; C8-C9-C13-N14 -78°; hydrogen bond N2-H···N14 2.10 Å, 0.00
2: C1-N2-C3-C4 -6°; C7-C8-C9-C10 101°; C8-C9-C10-N11 -95°; C9-C10-N11-H26 -6°; C8-C9-C13-N14 85°; hydrogen bond N2-H···O12 1.98 Å; hydrogen bond N11-H···N14 2.04 Å, 0.40
3: C1-N2-C3-C4 -2°; C7-C8-C9-C10 -119°; C8-C9-C10-N11 165°; C9-C10-N11-H26 10°; C8-C9-C13-N14 -139°; hydrogen bond N2-H···O12 1.99 Å, 1.77
4: C1-N2-C3-C4 3°; C7-C8-C9-C10 -117°; C8-C9-C10-N11 107°; C9-C10-N11-H26 179°; C8-C9-C13-N14 -132°; hydrogen bond N2-H···O12 1.86 Å, 2.93
5: C1-N2-C3-C4 -6°; C7-C8-C9-C10 -124°; C8-C9-C10-N11 41°; C9-C10-N11-H26 -24°; C8-C9-C13-N14 50°; hydrogen bond N2-H···N14 2.02 Å, 3.61

### C1CCCC(OC[C@H]2CC[C@@H]3S[C@@H]3N2)CC1

1: C4-C5-O6-C7 -85°; C5-O6-C7-C8 -83°; O6-C7-C8-C9 -175°, 0.00
2: C4-C5-O6-C7 66°; C5-O6-C7-C8 165°; O6-C7-C8-C9 -179°, 0.21
3: C4-C5-O6-C7 -104°; C5-O6-C7-C8 -81°; O6-C7-C8-C9 -177°, 0.94
4: C4-C5-O6-C7 73°; C5-O6-C7-C8 -178°; O6-C7-C8-C9 -177°, 1.92
5: C4-C5-O6-C7 81°; C5-O6-C7-C8 -172°; O6-C7-C8-C9 69°, 2.15

### CS(=O)(=O)C/C=C/C(=O)CC(F)(F)F

1: C1-S2-C5-C6 62°; S2-C5-C6-C7 -125°; C6-C7-C8-O9 174°; C7-C8-C10-C11 -86°; C8-C10-C11-F12 -57°, 0.00
2: C1-S2-C5-C6 69°; S2-C5-C6-C7 -116°; C6-C7-C8-O9 -177°; C7-C8-C10-C11 86°; C8-C10-C11-F12 -66°, 0.37
3: C1-S2-C5-C6 64°; S2-C5-C6-C7 -118°; C6-C7-C8-O9 6°; C7-C8-C10-C11 71°; C8-C10-C11-F12 -65°, 0.57
4: C1-S2-C5-C6 -65°; S2-C5-C6-C7 123°; C6-C7-C8-O9 6°; C7-C8-C10-C11 70°; C8-C10-C11-F12 54°, 1.01
5: C1-S2-C5-C6 -58°; S2-C5-C6-C7 -85°; C6-C7-C8-O9 -5°; C7-C8-C10-C11 -71°; C8-C10-C11-F12 -54°, 1.05